Enthalpies of isomers, calculated (isolated molecules, 298.15 K)

**C10H20 (±0.8 kJ/mol)**

isomer               relative enthalpy (kJ/mol)
CC(C)/C=C/CC(C)(C)C  0.0
CC(C)/C=C\CC(C)(C)C  3.9

**C8H10N6O3S (±1.2 kJ/mol)**

isomer                               relative enthalpy (kJ/mol)
COC(=O)N1CCN[C@@]1(C=O)/N=C/c1nnns1  0.0
COC(=O)N1CCN[C@@]1(C=O)/N=C\c1nnns1  23.8

**C9H17BO2 (±2 kJ/mol)**

isomer                             relative enthalpy (kJ/mol)
C=C(C)[C@H]1CC[C@H](B(O)O)CC1      0.0
C=CC[C@H]1CC[C@H](B(O)O)CC1        9.2
OB(O)[C@@H]1C[C@@H]2CCCCC[C@@H]21  36.6
OB(O)[C@@H]1CC[C@H](C2CCC2)C1      49.8
C=C([C@@H]1C[C@@H]1B(O)O)C(C)(C)C  78.1

**C4H7F3O4 (±2 kJ/mol)**

isomer               relative enthalpy (kJ/mol)
OCCC(O)(O)OC(F)(F)F  0.0
COC(O)(O)COC(F)(F)F  47.6
COCC(O)(O)OC(F)(F)F  56.1
OCOCOCOC(F)(F)F      113.6

**C6H13NOS (±1.7 kJ/mol)**

isomer              relative enthalpy (kJ/mol)
OCC1CCN(S)CC1       0.0
CCN1CCO[C@@H](S)C1  10.0
CS[C@@H]1CN(C)CCO1  22.4
CSN1CCO[C@@H](C)C1  24.3
CSC1CCN(O)CC1       91.4
CON1CCC(S)CC1       115.5

**C11H14N2O2 (±3 kJ/mol)**

isomer                             relative enthalpy (kJ/mol)
CC(=O)CNC(=O)c1cccc(CN)c1          0.0
CN(C)C/C=C/c1cccc([N+](=O)[O-])c1  387.4

**C9H13OP (±2 kJ/mol)**

isomer                         relative enthalpy (kJ/mol)
OCC[P@@H]Cc1ccccc1             0.0
COc1ccccc1P(C)C                2.1
COCC[P@@H]c1ccccc1             44.5
CP(C)C/C=C/c1ccco1             59.8
CP(C)[C@H]1C=C[C@@H](C=O)C=C1  71.3
CP(C)c1ccc(C2CC2)o1            90.9

**C10H19N (±0.9 kJ/mol)**

isomer                      relative enthalpy (kJ/mol)
CC[C@@H]1CCC=C[C@H]1N(C)C   0.0
CC[C@@H]1CCC=C[C@@H]1N(C)C  8.8